Conformers (computed, gas phase, atoms numbered as in the SMILES, hydrogens last, machine-learned potential, ±0.1 kcal/mol):

CS(=O)(=O)c1cccc(C(=O)OCBr)c1:

conformer: shape | relative energy (kcal/mol)
- 1: C1-S2-C5-C6 92°; C8-C9-C10-O11 -2°; C9-C10-O12-C13 177°; C10-O12-C13-Br14 -85° | 0.00
- 2: C1-S2-C5-C6 95°; C8-C9-C10-O11 0°; C9-C10-O12-C13 -177°; C10-O12-C13-Br14 84° | 0.32
- 3: C1-S2-C5-C6 -98°; C8-C9-C10-O11 175°; C9-C10-O12-C13 177°; C10-O12-C13-Br14 -84° | 0.37
- 4: C1-S2-C5-C6 92°; C8-C9-C10-O11 178°; C9-C10-O12-C13 177°; C10-O12-C13-Br14 -85° | 0.62
- 5: C1-S2-C5-C6 95°; C8-C9-C10-O11 -178°; C9-C10-O12-C13 180°; C10-O12-C13-Br14 173° | 2.23

CP(C)c1cccc(/C=C\c2csnn2)c1:

- 1: C1-P2-C4-C5 -112°; C7-C8-C9-C10 125°; C9-C10-C11-C12 -20° | 0.00
- 2: C1-P2-C4-C5 174°; C7-C8-C9-C10 132°; C9-C10-C11-C12 -22° | 0.03
- 3: C1-P2-C4-C5 49°; C7-C8-C9-C10 -117°; C9-C10-C11-C12 15° | 0.57
- 4: C1-P2-C4-C5 132°; C7-C8-C9-C10 75°; C9-C10-C11-C12 9° | 0.57